Reaction thermochemistry, calculated (gas phase, 298.15 K, ±0.03 eV)

reaction: reaction enthalpy (eV)
COc1ccc(C2=CC(=O)C=CC2=O)cc1 + nitric acid (O[N+](=O)[O-]) → COc1ccc(C2=CC(=O)C=CC2=O)cc1[N+](=O)[O-] + water (O): -1.034
Nc1nc2ccc(C(F)(F)F)cc2[nH]1 + chlorine (ClCl) → Nc1nc2cc(Cl)c(C(F)(F)F)cc2[nH]1 + hydrogen chloride (Cl): -1.114
ON=C(F)c1cn[nH]c1 + chlorine (ClCl) → ON=C(F)c1cn[nH]c1Cl + hydrogen chloride (Cl): -1.048
CC(=O)c1cccc(O)n1 + methane (C) → ethane (CC) + O=Cc1cccc(O)n1: 0.423
C(Oc1ccccc1)=C(c1ccncc1)C1CC1 + water (O) → OC(Oc1ccccc1)C(c1ccncc1)C1CC1: -0.622
CC(=NO)[Si](C)(C)C + methane (C) → ethane (CC) + C[Si](C)(C)C=NO: 0.304
NCN=CCF + chlorine (ClCl) → NCN=CC(F)Cl + hydrogen chloride (Cl): -1.311
OOCC=Cc1ccc(C(F)(F)F)cc1 + chlorine (ClCl) → OOCC=Cc1ccc(C(F)(F)F)c(Cl)c1 + hydrogen chloride (Cl): -1.129